Reaction thermochemistry, computed (gas phase, 298.15 K, ±3 kJ/mol)

reaction: type; ΔH (kJ/mol); ΔG (kJ/mol)
COCC=COc1ccccc1 + Br = COCCC(Br)Oc1ccccc1: addition of hydrogen bromide to the C=C bond; -82.1; -35.4
COCC=COc1ccccc1 + ClCl = COCC=COc1cccc(Cl)c1 + Cl: chlorination of the aromatic ring; -121.0; -118.1
COCC=COc1ccccc1 + O = COCCC(O)Oc1ccccc1: addition of water to the C=C bond; -83.5; -32.9
COCC=COc1ccccc1 + Br = COCC(Br)COc1ccccc1: addition of hydrogen bromide to the C=C bond; -65.5; -20.4
COCC=COc1ccccc1 + C = CC=COc1ccccc1 + COC: exchange of groups with methane; 17.4; 8.4
COCC=COc1ccccc1 + [H][H] = COCCCOc1ccccc1: hydrogenation of the C=C bond; -123.2; -86.3
COCC=COc1ccccc1 + C = C=COc1ccccc1 + CCOC: exchange of groups with methane; 13.5; 3.1
COCC=COc1ccccc1 + Cl = COCC(Cl)COc1ccccc1: addition of hydrogen chloride to the C=C bond; -56.3; -10.0
COCC=CP(C)C + BrBr = COCC(Br)C(Br)P(C)C: addition of bromine to the C=C bond; -111.3; -61.0
COCC=CP(C)C + Cl = COCC(Cl)CP(C)C: addition of hydrogen chloride to the C=C bond; -64.1; -17.1
COCC=CP(C)C + Br = COCCC(Br)P(C)C: addition of hydrogen bromide to the C=C bond; -77.5; -29.2
COCC=CP(C)C + O = COCC(O)CP(C)C: addition of water to the C=C bond; -47.3; 1.1
COCC=CP(C)C + Br = COCC(Br)CP(C)C: addition of hydrogen bromide to the C=C bond; -71.7; -23.5
COCC=CP(C)C + C = CC=CP(C)C + COC: exchange of groups with methane; 17.5; 10.9
COCC=CP(C)C + ClCl = COCC=CP(C)CCl + Cl: chlorination of a saturated carbon; -111.5; -108.1
COCC=CP(C)C + [H][H] = COCCCP(C)C: hydrogenation of the C=C bond; -120.9; -83.7
COCC=CSC + Br = COCC(Br)CSC: addition of hydrogen bromide to the C=C bond; -71.7; -25.3
COCC=CSC + BrBr = COCC(Br)C(Br)SC: addition of bromine to the C=C bond; -115.9; -66.3
COCC=CSC + C=CC=C = COCC1CC=CCC1SC: Diels-Alder reaction with 1,3-butadiene; -168.1; -104.3
COCC=CSC + [H][H] = COCCCSC: hydrogenation of the C=C bond; -122.1; -85.0
COCC=CSC + O = COCC(O)CSC: addition of water to the C=C bond; -51.3; -3.3
COCC=CSC + ClCl = COCC=CSCCl + Cl: chlorination of a saturated carbon; -111.7; -109.3
COCC=CSC + Cl = COCC(Cl)CSC: addition of hydrogen chloride to the C=C bond; -62.8; -16.4
COCC=Cc1ccc(C#N)cc1 + O = COCC(O)Cc1ccc(C#N)cc1: addition of water to the C=C bond; -44.4; 4.9
COCC=Cc1ccc(C#N)cc1 + Br = COCC(Br)Cc1ccc(C#N)cc1: addition of hydrogen bromide to the C=C bond; -68.7; -20.0
COCC=Cc1ccc(C#N)cc1 + ClCl = COCC=Cc1ccc(C#N)cc1Cl + Cl: chlorination of the aromatic ring; -113.7; -110.8
COCC=Cc1ccc(C#N)cc1 + O[N+](=O)[O-] = COCC=Cc1ccc(C#N)c([N+](=O)[O-])c1 + O: nitration of the aromatic ring with nitric acid; -100.9; -94.1
COCC=Cc1ccc(C#N)cc1 + ClCl = COC(Cl)C=Cc1ccc(C#N)cc1 + Cl: chlorination of a saturated carbon; -140.1; -136.5
COCC=Cc1ccc(C#N)cc1 + O = COCCC(O)c1ccc(C#N)cc1: addition of water to the C=C bond; -44.2; 6.2
COCC=Cc1ccc(C#N)cc1 + C = C=CCOC + Cc1ccc(C#N)cc1: exchange of groups with methane; 29.5; 18.0
COCC=Cc1ccc(C#N)cc1 + BrBr = COCC(Br)C(Br)c1ccc(C#N)cc1: addition of bromine to the C=C bond; -107.7; -56.8
COOC=CC#N + [H][H] = CO + N#CC=CO: reduction of the peroxide with hydrogen; -300.8; -314.4
COOC=CC#N + O = COOC(O)CC#N: addition of water to the C=C bond; -60.4; -14.9
COOC=CC#N + C=CC=C = COOC1CC=CCC1C#N: Diels-Alder reaction with 1,3-butadiene; -163.5; -102.4
COOC=CC#N + BrBr = COOC(Br)C(Br)C#N: addition of bromine to the C=C bond; -76.4; -28.5
COOC=CC#N + Cl = COOCC(Cl)C#N: addition of hydrogen chloride to the C=C bond; -22.3; 21.1
COOC=CC#N + C = C=COOC + CC#N: exchange of groups with methane; 15.9; 11.4
COOC=CC#N + Br = COOCC(Br)C#N: addition of hydrogen bromide to the C=C bond; -33.5; 10.3
COOC=CC#N + Cl = COOC(Cl)CC#N: addition of hydrogen chloride to the C=C bond; -52.0; -8.1
COOC=CC(N)=O + [H][H] = CO + NC(=O)C=CO: reduction of the peroxide with hydrogen; -325.6; -339.6
COOC=CC(N)=O + O = COOC(O)CC(N)=O: addition of water to the C=C bond; -68.7; -18.4
COOC=CC(N)=O + BrBr = COOC(Br)C(Br)C(N)=O: addition of bromine to the C=C bond; -95.5; -46.5
COOC=CC(N)=O + ClCl = NC(=O)C=COOCCl + Cl: chlorination of a saturated carbon; -119.3; -120.0
COOC=CC(N)=O + Cl = COOC(Cl)CC(N)=O: addition of hydrogen chloride to the C=C bond; -55.9; -12.1
COOC=CC(N)=O + O = COOCC(O)C(N)=O: addition of water to the C=C bond; -34.2; 14.4
COOC=CC(N)=O + C = C=COOC + CC(N)=O: exchange of groups with methane; 26.6; 13.7
COOC=CC(N)=O + Br = COOCC(Br)C(N)=O: addition of hydrogen bromide to the C=C bond; -46.5; 0.2
COP(=O)(C=CC(C)=O)OC + O = COP(=O)(OC)C(O)CC(C)=O: addition of water to the C=C bond; -39.2; 13.9
COP(=O)(C=CC(C)=O)OC + CN = CN=C(C)C=CP(=O)(OC)OC + O: imine formation with methylamine; -9.2; -4.3
COP(=O)(C=CC(C)=O)OC + O = COP(=O)(CC(O)C(C)=O)OC: addition of water to the C=C bond; -56.5; -1.9
COP(=O)(C=CC(C)=O)OC + ClCl = COP(=O)(C=CC(C)=O)OCCl + Cl: chlorination of a saturated carbon; -119.4; -113.9
COP(=O)(C=CC(C)=O)OC + CO = COC(C)(O)C=CP(=O)(OC)OC: addition of methanol to the carbonyl group; -32.0; 24.9
COP(=O)(C=CC(C)=O)OC + BrBr = COP(=O)(OC)C(Br)C(Br)C(C)=O: addition of bromine to the C=C bond; -92.6; -39.8
COP(=O)(C=CC(C)=O)OC + Cl = COP(=O)(OC)C(Cl)CC(C)=O: addition of hydrogen chloride to the C=C bond; -53.0; -6.8
COP(=O)(C=CC(C)=O)OC + [H][H] = COP(=O)(CCC(C)=O)OC: hydrogenation of the C=C bond; -134.1; -93.1
COP(=O)(C=CC1CC1)OC + C = C=CP(=O)(OC)OC + CC1CC1: exchange of groups with methane; 29.6; 19.4
COP(=O)(C=CC1CC1)OC + BrBr = COP(=O)(OC)C(Br)C(Br)C1CC1: addition of bromine to the C=C bond; -100.0; -51.1
COP(=O)(C=CC1CC1)OC + O = COP(=O)(OC)C(O)CC1CC1: addition of water to the C=C bond; -26.8; 20.7
COP(=O)(C=CC1CC1)OC + C=CC=C = COP(=O)(OC)C1CC=CCC1C1CC1: Diels-Alder reaction with 1,3-butadiene; -159.3; -96.7
COP(=O)(C=CC1CC1)OC + [H][H] = COP(=O)(CCC1CC1)OC: hydrogenation of the C=C bond; -117.7; -83.9
COP(=O)(C=CC1CC1)OC + ClCl = COP(=O)(C=CC1(Cl)CC1)OC + Cl: chlorination of a saturated carbon; -111.9; -109.8
COP(=O)(C=CC1CC1)OC + Cl = COP(=O)(OC)C(Cl)CC1CC1: addition of hydrogen chloride to the C=C bond; -45.7; -1.0
COP(=O)(C=CC1CC1)OC + Cl = COP(=O)(CC(Cl)C1CC1)OC: addition of hydrogen chloride to the C=C bond; -63.4; -18.1